One bond to hydrogen stretched or pressed, computed positions (Å) and forces (eV/Å, ±0.009). Atoms in the order of the SMILES, hydrogens last

| molecule | bond | relaxed length (Å) | length (Å) | force on H, away from its neighbour (eV/Å) | energy above the relaxed shape (eV) |
| --- | --- | --- | --- | --- | --- |
| C/N=C(\Cl)CS(C)(=O)=O | C1–H11 | 1.090 | 1.417 | -4.411 | 0.981 |
| C[C@H]1C[C@@H]1/C=C/C#N | C2–H12 | 1.082 | 1.406 | -4.604 | 1.011 |

C/N=C(\Cl)CS(C)(=O)=O:

{"atoms": ["C", "N", "C", "Cl", "C", "S", "C", "O", "O", "H", "H", "H", "H", "H", "H", "H", "H"],
 "positions": [[-2.13, -0.545, -1.658], [-1.365, 0.002, -0.552], [-0.393, 0.764, -0.771], [0.133, 1.248, -2.373], [0.439, 1.318, 0.344], [1.726, 0.182, 0.858], [0.843, -1.102, 1.682], [2.519, 0.881, 1.825], [2.33, -0.368, -0.318], [-1.503, -1.201, -2.262], [-2.615, 0.49, -2.496], [-2.965, -1.111, -1.261], [0.977, 2.217, 0.049], [-0.18, 1.519, 1.215], [0.09, -1.505, 1.012], [0.394, -0.699, 2.585], [1.589, -1.853, 1.928]],
 "forces": [[-1.074, 2.72, -1.866], [-0.352, -0.024, -0.385], [0.17, 0.102, -0.098], [-0.031, 0.004, 0.102], [-0.01, 0.001, 0.004], [0.063, 0.003, -0.014], [-0.003, -0.005, 0.003], [-0.021, -0.014, -0.02], [-0.021, 0.01, 0.028], [-0.064, 0.239, -0.195], [1.499, -3.254, 2.573], [-0.146, 0.236, -0.134], [-0.009, -0.017, -0.002], [0.003, 0.002, -0.003], [0.0, -0.001, -0.001], [-0.01, 0.007, 0.007], [0.007, -0.009, 0.001]]}

C[C@H]1C[C@@H]1/C=C/C#N:

{"atoms": ["C", "C", "C", "C", "C", "C", "C", "N", "H", "H", "H", "H", "H", "H", "H", "H", "H"],
 "positions": [[2.129, 1.411, 0.078], [0.773, 0.85, -0.244], [0.635, -0.284, -1.213], [0.395, -0.534, 0.251], [-0.952, -0.76, 0.797], [-2.07, -0.909, 0.074], [-3.346, -1.067, 0.697], [-4.388, -1.194, 1.186], [2.142, 1.874, 1.064], [2.881, 0.622, 0.066], [2.422, 2.164, -0.654], [-0.29, 1.771, -0.243], [-0.212, -0.288, -1.882], [1.543, -0.692, -1.633], [1.186, -1.046, 0.783], [-1.036, -0.781, 1.878], [-2.056, -0.924, -1.006]],
 "forces": [[-0.19, 0.256, 0.004], [-2.999, 2.486, -0.021], [-0.136, 0.179, -0.003], [-0.153, 0.183, 0.008], [-0.045, -0.054, 0.044], [0.025, -0.014, -0.003], [0.099, 0.02, -0.047], [-0.093, -0.015, 0.043], [0.001, -0.005, -0.009], [-0.038, -0.065, -0.021], [-0.003, -0.019, 0.012], [3.484, -3.009, 0.005], [0.004, -0.025, 0.004], [0.028, 0.029, -0.021], [0.011, 0.032, 0.029], [0.011, 0.009, -0.025], [-0.005, 0.01, 0.001]]}